Reaction enthalpies from bond strengths (calculated, gas phase, 298.15 K, bond dissociation enthalpies in kcal/mol, ±0.6 kcal/mol):

COc1cc2cccc(C#N)c2[nH]1 + chlorine, ClCl -> hydrogen chloride, Cl + N#Cc1cccc2cc(OCCl)[nH]c12
Broken: H-C in COc1cc2cccc(C#N)c2[nH]1 99.4, Cl-Cl in chlorine, ClCl 57.8
Formed: H-Cl in hydrogen chloride, Cl 103.0, C-Cl in N#Cc1cccc2cc(OCCl)[nH]c12 82.8
ΔH = 157.2 - 185.8 = -28.6 kcal/mol